Computed forces (±0.00018 hartree/bohr), one bond to hydrogen stretched or pressed. Atoms in the order of the SMILES, hydrogens last

molecule,bond,relaxed length (bohr),length (bohr),"force on H, away from its neighbour (hartree/bohr)",energy above the relaxed shape (hartree)
Br[C@H]1CC[C@@H](C2CCC2)C1,C7–H19,2.057,2.261,-0.0509,0.0058